Calculated bond dissociation enthalpy by substituent (isolated molecules, 298.15 K, machine-learned potential, ±0.5 kcal/mol):

substituent: molecule | product | bond dissociation enthalpy (kcal/mol)
- aminomethyl: C#CCCCCCCN | C#CC[CH]CCCCN + [H] | 99.4
- ethyl: C#CCCCCCCC | C#CC[CH]CCCCC + [H] | 99.5
- methylsulfonyl: C#CCCCCCS(C)(=O)=O | C#CC[CH]CCCS(C)(=O)=O + [H] | 99.8
- cyano: C#CCCCCCC#N | C#CC[CH]CCCC#N + [H] | 99.8
- amino: C#CCCCCCN | C#CC[CH]CCCN + [H] | 99.9
- cyclopropyl: C#CCCCCCC1CC1 | C#CC[CH]CCCC1CC1 + [H] | 99.9
- methyl: C#CCCCCCC | C#CC[CH]CCCC + [H] | 100.0
- acetamido: C#CCCCCCNC(C)=O | C#CC[CH]CCCNC(C)=O + [H] | 100.0
- mercapto: C#CCCCCCS | C#CC[CH]CCCS + [H] | 100.0
- fluoro: C#CCCCCCF | C#CC[CH]CCCF + [H] | 100.1
- vinyl: C#CCCCCCC=C | C#CC[CH]CCCC=C + [H] | 100.1
- ethynyl: C#CCCCCCC#C | C#CC[CH]CCCC#C + [H] | 100.1
- formyl: C#CCCCCCC=O | C#CC[CH]CCCC=O + [H] | 100.1
- chloro: C#CCCCCCCl | C#CC[CH]CCCCl + [H] | 100.2
- H: C#CCCCCC | C#CC[CH]CCC + [H] | 100.2
- hydroxymethyl: C#CCCCCCCO | C#CC[CH]CCCCO + [H] | 100.2
- carbamoyl: C#CCCCCCC(N)=O | C#CC[CH]CCCC(N)=O + [H] | 100.3
- acetoxy: C#CCCCCCOC(C)=O | C#CC[CH]CCCOC(C)=O + [H] | 100.3
- methoxycarbonyl: C#CCCCCCC(=O)OC | C#CC[CH]CCCC(=O)OC + [H] | 100.3
- phenyl: C#CCCCCCc1ccccc1 | C#CC[CH]CCCc1ccccc1 + [H] | 100.3

- phenyl: COC(=O)CN(C)C(=O)Cc1ccccc1 | COC(=O)CN(C)[C]=O + [CH2]c1ccccc1 | 75.1
- cyano: COC(=O)CN(C)C(=O)CC#N | COC(=O)CN(C)[C]=O + [CH2]C#N | 77.9
- mercapto: COC(=O)CN(C)C(=O)CS | COC(=O)CN(C)[C]=O + [CH2]S | 79.6
- amino: COC(=O)CN(C)C(=O)CN | COC(=O)CN(C)[C]=O + [CH2]N | 80.2
- methoxycarbonyl: COC(=O)CC(=O)N(C)CC(=O)OC | [CH2]C(=O)OC + COC(=O)CN(C)[C]=O | 81.2
- methoxy: COCC(=O)N(C)CC(=O)OC | [CH2]OC + COC(=O)CN(C)[C]=O | 82.3
- chloro: COC(=O)CN(C)C(=O)CCl | COC(=O)CN(C)[C]=O + [CH2]Cl | 82.4
- acetamido: COC(=O)CN(C)C(=O)CNC(C)=O | COC(=O)CN(C)[C]=O + [CH2]NC(C)=O | 82.6
- cyclopropyl: COC(=O)CN(C)C(=O)CC1CC1 | COC(=O)CN(C)[C]=O + [CH2]C1CC1 | 83.6
- bromo: COC(=O)CN(C)C(=O)CBr | COC(=O)CN(C)[C]=O + [CH2]Br | 84.2
- fluoro: COC(=O)CN(C)C(=O)CF | COC(=O)CN(C)[C]=O + [CH2]F | 85.0
- trifluoromethyl: COC(=O)CN(C)C(=O)CC(F)(F)F | COC(=O)CN(C)[C]=O + [CH2]C(F)(F)F | 86.2
- chloromethyl: COC(=O)CN(C)C(=O)CCCl | COC(=O)CN(C)[C]=O + [CH2]CCl | 86.9
- ethyl: CCCC(=O)N(C)CC(=O)OC | [CH2]CC + COC(=O)CN(C)[C]=O | 87.0
- isopropyl: COC(=O)CN(C)C(=O)CC(C)C | COC(=O)CN(C)[C]=O + [CH2]C(C)C | 87.3
- H: COC(=O)CN(C)C(C)=O | COC(=O)CN(C)[C]=O + [CH3] | 87.6
- propargyl: C#CCCC(=O)N(C)CC(=O)OC | C#CC[CH2] + COC(=O)CN(C)[C]=O | 88.2
- aminomethyl: COC(=O)CN(C)C(=O)CCN | COC(=O)CN(C)[C]=O + [CH2]CN | 89.1
- methylsulfonyl: COC(=O)CN(C)C(=O)CS(C)(=O)=O | COC(=O)CN(C)[C]=O + [CH2]S(C)(=O)=O | 90.2
- hydroxymethyl: COC(=O)CN(C)C(=O)CCO | COC(=O)CN(C)[C]=O + [CH2]CO | 90.5

- ethynyl: C#CCOCCc1ccccc1 | C#C[CH2] + [O]CCc1ccccc1 | 72.2
- phenyl: c1ccc(CCOCc2ccccc2)cc1 | [O]CCc1ccccc1 + [CH2]c1ccccc1 | 74.5
- cyano: N#CCOCCc1ccccc1 | [CH2]C#N + [O]CCc1ccccc1 | 75.5
- methoxycarbonyl: COC(=O)COCCc1ccccc1 | [CH2]C(=O)OC + [O]CCc1ccccc1 | 79.7
- mercapto: SCOCCc1ccccc1 | [CH2]S + [O]CCc1ccccc1 | 80.4
- cyclopropyl: c1ccc(CCOCC2CC2)cc1 | [O]CCc1ccccc1 + [CH2]C1CC1 | 83.1
- amino: NCOCCc1ccccc1 | [CH2]N + [O]CCc1ccccc1 | 83.9
- acetamido: CC(=O)NCOCCc1ccccc1 | [CH2]NC(C)=O + [O]CCc1ccccc1 | 84.6
- carbamoyl: NC(=O)COCCc1ccccc1 | [CH2]C(N)=O + [O]CCc1ccccc1 | 84.9
- methyl: CCOCCc1ccccc1 | [CH2]C + [O]CCc1ccccc1 | 85.9
- ethyl: CCCOCCc1ccccc1 | [CH2]CC + [O]CCc1ccccc1 | 86.4
- isopropyl: CC(C)COCCc1ccccc1 | [CH2]C(C)C + [O]CCc1ccccc1 | 86.8
- bromo: BrCOCCc1ccccc1 | [CH2]Br + [O]CCc1ccccc1 | 87.4
- aminomethyl: NCCOCCc1ccccc1 | [CH2]CN + [O]CCc1ccccc1 | 87.4
- tert-butyl: CC(C)(C)COCCc1ccccc1 | [CH2]C(C)(C)C + [O]CCc1ccccc1 | 87.6
- benzyl: c1ccc(CCOCCc2ccccc2)cc1 | [CH2]Cc1ccccc1 + [O]CCc1ccccc1 | 87.7
- methylsulfonyl: CS(=O)(=O)COCCc1ccccc1 | [CH2]S(C)(=O)=O + [O]CCc1ccccc1 | 89.1
- methoxy: COCOCCc1ccccc1 | [CH2]OC + [O]CCc1ccccc1 | 89.7
- acetoxy: CC(=O)OCOCCc1ccccc1 | [CH2]OC(C)=O + [O]CCc1ccccc1 | 90.9
- fluoro: FCOCCc1ccccc1 | [CH2]F + [O]CCc1ccccc1 | 94.1